Ladder of single atoms of O and Si, Si8O9, calculated

Start (Å):
O (0.07, -0.00, -0.04); Si (0.07, 1.66, -0.03); O (0.09, 2.97, -0.07); Si (-0.01, 4.57, -0.02); O (0.01, 6.18, 0.04); Si (0.01, 7.61, -0.03); O (-0.04, 9.13, -0.02); Si (3.14, -0.00, -0.00); O (3.14, 1.45, 0.05); Si (3.37, 3.09, -0.08); O (3.33, 4.66, 0.05); Si (3.19, 6.10, 0.07); O (3.19, 7.63, 0.08); Si (3.23, 9.13, 0.04); O (1.64, 1.73, -0.03); Si (1.53, 4.84, -0.16); O (1.58, 7.81, -0.03)

Relaxed: Si8O9
Energy released: 4520 kJ/mol, ±2%

Relaxed positions (Å):
O (2.89, 2.29, -1.51); Si (2.35, 2.73, -0.05); O (0.73, 2.72, -0.01); Si (-0.55, 3.79, 0.11); O (-0.65, 7.01, -0.95); Si (-0.66, 8.37, -0.12); O (-1.66, 9.49, -0.23); Si (3.94, 0.39, 0.98); O (4.24, 0.28, -0.65); Si (3.87, 1.07, -2.06); O (2.83, 4.25, 0.30); Si (1.93, 5.59, 0.24); O (2.49, 6.68, 1.30); Si (1.97, 8.18, 1.78); O (2.95, 1.71, 1.05); Si (0.26, 5.62, -1.23); O (0.61, 8.37, 0.87)

* * *

Table of single atoms of C and N, C18N4

Start (Å):
C (-2.70, -1.86, -0.00); C (-1.37, -1.72, -0.06); C (-0.28, -1.78, -0.02); C (1.16, -1.92, 0.05); C (2.52, -1.85, -0.07); C (2.71, -0.70, -0.02); C (2.74, 0.59, 0.00); C (2.69, 1.85, -0.02); C (1.34, 1.79, 0.00); C (0.24, 1.84, 0.03); C (-1.17, 1.74, -0.08); C (-2.46, 1.75, -0.01); C (-2.78, 0.79, 0.12); C (-2.66, -0.46, -0.09); N (-2.74, -1.85, -1.35); N (-2.63, -1.83, -2.68); C (-2.85, 1.74, -1.36); C (-2.71, 1.82, -2.77); N (2.69, -1.77, -1.33); N (2.71, -1.82, -2.71); C (2.77, 1.91, -1.46); C (2.78, 1.76, -2.68)

Relaxed: C18 and 2 N2
Energy released: 3274 kJ/mol, ±2%